**Geometry and vibrations of C=CO[C@@H](/C=C/C(C)C)COC, C10H18O2 (computed, isolated molecules, Å, at the energy minimum)**

Frequencies (harmonic, cm-1): 31, 59, 69, 74, 94, 124, 151, 187, 225, 236, 244, 250, 256, 290, 322, 349, 385, 464, 493, 544, 624, 696, 711, 820, 829, 843, 871, 929, 962, 977, 988, 995, 1006, 1007, 1026, 1092, 1128, 1146, 1154, 1179, 1192, 1216, 1232, 1243, 1281, 1298, 1310, 1332, 1346, 1359, 1375, 1390, 1404, 1421, 1430, 1447, 1480, 1494, 1499, 1500, 1504, 1510, 1518, 1520, 1680, 1726, 2982, 2993, 3008, 3019, 3030, 3032, 3033, 3048, 3104, 3109, 3113, 3115, 3142, 3151, 3159, 3178, 3202, 3273
Zero-point energy: 695.2 kJ/mol
Entropy at 298.15 K (vibrations below 60 cm^-1 counted as 60): 505.5 J/(mol K)
Rotational constants (GHz): 1.326, 0.467, 0.371

30
C=CO[C@@H](/C=C/C(C)C)COC
H -0.149 -1.695 3.232
H 1.535 0.157 0.412
H 0.180 -3.427 3.103
C -2.405 1.159 0.269
H -0.033 1.780 -4.502
H -0.055 2.019 -0.076
C -0.079 -1.187 0.520
H 2.619 -1.915 0.681
H 2.456 -2.934 2.111
H 0.027 0.350 -2.586
O 0.002 2.419 -2.533
H 1.483 1.121 -1.923
H -1.272 -2.741 2.365
C 2.039 -2.073 1.590
C 0.568 -2.305 1.285
H 1.522 2.433 -3.941
H -1.055 1.627 1.847
H 0.147 3.525 -4.216
H -3.437 1.062 -0.037
C -0.217 -2.561 2.573
C -2.073 1.551 1.500
O -1.586 0.831 -0.759
H 2.168 -1.201 2.232
C 0.389 1.187 -1.979
H -2.869 1.793 2.186
C 0.495 -0.038 0.170
H 0.485 -3.205 0.666
C 0.434 2.538 -3.867
C -0.195 1.061 -0.588
H -1.124 -1.333 0.267